Deprotonation enthalpies, computed (isolated molecules, 298.15 K, from a machine-learned potential, ±0.02 eV)

CC1COC(=O)C1:

ion formed        atom  deprotonation enthalpy (eV)
CC1[CH-]C(=O)OC1  C     15.968

CCC1COC(=O)C1N:

ion formed          atom  deprotonation enthalpy (eV)
CCC1COC(=O)[C-]1N   C     15.941
CCC1COC(=O)C1[NH-]  N     16.400

CCC1COC(=O)C1O:

ion formed         atom  deprotonation enthalpy (eV)
CCC1COC(=O)C1[O-]  O     15.609
CCC1COC(=O)[C-]1O  C     15.956